# Bonds broken and formed (computed, gas phase, 298.15 K, bond dissociation enthalpies in kJ/mol, ±1.9 kJ/mol)

Cc1ccncc1 + ammonia, N -> Nc1ccncc1 + methane, C; broken C-C in Cc1ccncc1 432.1, N-H in ammonia, N 448.6; formed C-N in Nc1ccncc1 443.0, C-H in methane, C 438.0; ΔH 880.7 - 881.0 = -0.3 kJ/mol

OC(CC1CC1)C(O)C1CC1 + hydrogen, [H][H] -> cyclopropane, C1CC1 + CC(O)C(O)C1CC1; broken C-C in OC(CC1CC1)C(O)C1CC1 415.9, H-H in hydrogen, [H][H] 435.4; formed C-H in cyclopropane, C1CC1 454.7, C-H in CC(O)C(O)C1CC1 429.7; ΔH 851.3 - 884.4 = -33.1 kJ/mol

CP(C)(=O)CO + hydrogen sulfide, S -> CP(C)(=O)CS + water, O; broken C-O in CP(C)(=O)CO 385.6, S-H in hydrogen sulfide, S 380.5; formed C-S in CP(C)(=O)CS 315.3, O-H in water, O 496.4; ΔH 766.1 - 811.7 = -45.6 kJ/mol